Electron affinities of radicals, calculated (isolated molecules, 298.15 K, machine-learned potential, ±1.9 kJ/mol)

{"radical": "CCC(=N)OC[S]", "anion": "CCC(=N)OC[S-]", "electron_affinity_kj_per_mol": 237}
{"radical": "CCCC(=N)OC[S]", "anion": "CCCC(=N)OC[S-]", "electron_affinity_kj_per_mol": 241}